Bond strengths, calculated (isolated molecules, 298.15 K, some bonds left out, ±0.6 kcal/mol)

CS(=O)(=O)c1ccc2ccc(Br)cc2n1:

bond	radicals formed	bond dissociation enthalpy (kcal/mol)
C-S	[CH3] + O=[S](=O)c1ccc2ccc(Br)cc2n1	73.1
C-S	C[S](=O)=O + Brc1ccc2cc[c]nc2c1	75.3
C-Br	CS(=O)(=O)c1ccc2cc[c]cc2n1 + [Br]	81.8
C-H	[CH2]S(=O)(=O)c1ccc2ccc(Br)cc2n1 + [H]	104.8
C-H	CS(=O)(=O)c1c[c]c2ccc(Br)cc2n1 + [H]	113.0
C-H	CS(=O)(=O)c1ccc2[c]cc(Br)cc2n1 + [H]	113.5
C-H	CS(=O)(=O)c1ccc2c[c]c(Br)cc2n1 + [H]	114.6
C-H	CS(=O)(=O)c1[c]cc2ccc(Br)cc2n1 + [H]	116.0
C-H	CS(=O)(=O)c1ccc2ccc(Br)[c]c2n1 + [H]	116.4

O=C(Nc1ccns1)C1CC(CSc2ccccc2)OCC1Cl:

bond	radicals formed	bond dissociation enthalpy (kcal/mol)
C-S	[CH2]C1CC(C(=O)Nc2ccns2)C(Cl)CO1 + [S]c1ccccc1	69.4
C-C	O=C(Nc1ccns1)C1C[CH]OCC1Cl + [CH2]Sc1ccccc1	80.6
C-N	O=[C]C1CC(CSc2ccccc2)OCC1Cl + [NH]c1ccns1	83.0
C-Cl	O=C(Nc1ccns1)C1[CH]COC(CSc2ccccc2)C1 + [Cl]	84.3
C-S	O=C(Nc1ccns1)C1CC(C[S])OCC1Cl + [c]1ccccc1	86.0
C-C	O=[C]Nc1ccns1 + ClC1[CH]CC(CSc2ccccc2)OC1	89.7
C-H	O=C(Nc1ccns1)[C]1CC(CSc2ccccc2)OCC1Cl + [H]	90.2
C-H	O=C(Nc1ccns1)C1CC([CH]Sc2ccccc2)OCC1Cl + [H]	93.0
N-H	O=C([N]c1ccns1)C1CC(CSc2ccccc2)OCC1Cl + [H]	93.7
C-H	O=C(Nc1ccns1)C1C[C](CSc2ccccc2)OCC1Cl + [H]	94.7
C-H	O=C(Nc1ccns1)C1CC(CSc2ccccc2)OC[C]1Cl + [H]	96.3
C-H	O=C(Nc1ccns1)C1[CH]C(CSc2ccccc2)OCC1Cl + [H]	100.1
C-H	O=C(Nc1c[c]ns1)C1CC(CSc2ccccc2)OCC1Cl + [H]	110.2
C-H	O=C(Nc1ccns1)C1CC(CSc2c[c]ccc2)OCC1Cl + [H]	111.4
C-H	O=C(Nc1ccns1)C1CC(CSc2[c]cccc2)OCC1Cl + [H]	112.8
C-H	O=C(Nc1ccns1)C1CC(CSc2cc[c]cc2)OCC1Cl + [H]	112.8
C-N	[NH]C(=O)C1CC(CSc2ccccc2)OCC1Cl + [c]1ccns1	114.6
C-H	O=C(Nc1[c]cns1)C1CC(CSc2ccccc2)OCC1Cl + [H]	116.8

CCc1cccc2ccc(S(C)(=O)=O)cc12:

bond	radicals formed	bond dissociation enthalpy (kcal/mol)
C-S	CCc1cccc2ccc([S](=O)=O)cc12 + [CH3]	71.7
C-C	[CH3] + [CH2]c1cccc2ccc(S(C)(=O)=O)cc12	76.6
C-S	CCc1cccc2cc[c]cc12 + C[S](=O)=O	83.8
C-H	C[CH]c1cccc2ccc(S(C)(=O)=O)cc12 + [H]	86.7
C-H	[CH2]Cc1cccc2ccc(S(C)(=O)=O)cc12 + [H]	101.4
C-C	[CH2]C + CS(=O)(=O)c1ccc2ccc[c]c2c1	103.1
C-H	[CH2]S(=O)(=O)c1ccc2cccc(CC)c2c1 + [H]	104.2
C-H	CCc1c[c]cc2ccc(S(C)(=O)=O)cc12 + [H]	112.7
C-H	CCc1[c]ccc2ccc(S(C)(=O)=O)cc12 + [H]	112.8
C-H	CCc1cccc2[c]cc(S(C)(=O)=O)cc12 + [H]	113.3
C-H	CCc1cc[c]c2ccc(S(C)(=O)=O)cc12 + [H]	113.5
C-H	CCc1cccc2ccc(S(C)(=O)=O)[c]c12 + [H]	113.6
C-H	CCc1cccc2c[c]c(S(C)(=O)=O)cc12 + [H]	114.4